Isomers of C15H16N2O (computed, isolated molecules, 298.15 K, from a machine-learned potential, ±0.8 kcal/mol):

isomer: enthalpy above the lowest of these (kcal/mol)
- O=CN(CCc1ccccc1)Cc1ccncc1: 1.8
- Cc1ccc(CN(C=O)Cc2ccncc2)cc1: 0.0